Bond lengths and angles (calculated, isolated molecules, atoms numbered as in the SMILES, hydrogens last)

**C(=N\c1ccccn1)/[C@@H]1CC[C@@H]2CCC[C@@H]2C1**

bond: length (Å)
C1=N2: 1.274
N2-C3: 1.413
C3:C4: 1.396
C4:C5: 1.384
C5:C6: 1.391
C6:C7: 1.387
C7:N8: 1.336
C1-C9: 1.494
C9-C10: 1.534
C10-C11: 1.525
C11-C12: 1.526
C12-C13: 1.539
C13-C14: 1.547
C14-C15: 1.542
C15-C16: 1.528
C16-C17: 1.527
N8:C3: 1.333
C17-C9: 1.520
C16-C12: 1.535

angle: value (degrees)
N2-C1-C9: 122.5
C1-N2-C3: 117.0
N2-C3-C4: 117.3
N2-C3-N8: 119.6
C4-C3-N8: 123.1
C3-C4-C5: 118.6
C4-C5-C6: 118.8
C5-C6-C7: 118.2
C6-C7-N8: 123.8
C7-N8-C3: 117.5
C1-C9-C10: 109.2
C1-C9-C17: 113.9
C10-C9-C17: 110.0
C9-C10-C11: 110.7

**COCN(C)C**

bond: length (Å)
C1-O2: 1.406
O2-C3: 1.424
C3-N4: 1.420
N4-C5: 1.454
N4-C6: 1.454

angle: value (degrees)
C1-O2-C3: 111.1
O2-C3-N4: 111.8
C3-N4-C5: 112.9
C3-N4-C6: 112.8
C5-N4-C6: 111.5

**C[Si](C)(C)[C@@H](O)C(=O)Cc1ccc(N)cc1**

bond: length (Å)
C1-Si2: 1.861
Si2-C3: 1.868
Si2-C4: 1.861
Si2-C5: 1.921
C5-O6: 1.418
C5-C7: 1.495
C7=O8: 1.219
C7-C9: 1.511
C9-C10: 1.515
C10:C11: 1.395
C11:C12: 1.388
C12:C13: 1.396
C13-N14: 1.396
C13:C15: 1.395
C15:C16: 1.389
C16:C10: 1.393

angle: value (degrees)
C1-Si2-C3: 111.3
C1-Si2-C4: 111.6
C1-Si2-C5: 107.9
C3-Si2-C4: 109.5
C3-Si2-C5: 111.3
C4-Si2-C5: 105.1
Si2-C5-O6: 105.8
Si2-C5-C7: 114.9
O6-C5-C7: 109.9
C5-C7-O8: 119.3
C5-C7-C9: 119.4
O8-C7-C9: 121.4
C7-C9-C10: 113.5
C9-C10-C11: 122.3

**C(=N/c1cnn[nH]1)/[C@@]12CCNCC[C@H]1CSCS2**

bond: length (Å)
C1=N2: 1.276
N2-C3: 1.389
C3:C4: 1.375
C4:N5: 1.360
N5:N6: 1.303
N6:N7: 1.344
C1-C8: 1.522
C8-C9: 1.541
C9-C10: 1.526
C10-N11: 1.458
N11-C12: 1.455
C12-C13: 1.522
C13-C14: 1.544
C14-C15: 1.535
C15-S16: 1.801
S16-C17: 1.793
C17-S18: 1.799
N7:C3: 1.353
C14-C8: 1.554
S18-C8: 1.842

angle: value (degrees)
N2-C1-C8: 132.8
C1-N2-C3: 125.5
N2-C3-C4: 129.8
N2-C3-N7: 126.2
C4-C3-N7: 103.7
C3-C4-N5: 108.6
C4-N5-N6: 109.2
N5-N6-N7: 107.1
N6-N7-C3: 111.4
C1-C8-C9: 114.0
C1-C8-C14: 108.8
C1-C8-S18: 109.3
C9-C8-C14: 111.1
C9-C8-S18: 101.9

**C(=N\c1cnn[nH]1)/[C@@]12CCNCC[C@@H]1CSCS2**

bond: length (Å)
C1=N2: 1.275
N2-C3: 1.390
C3:C4: 1.379
C4:N5: 1.358
N5:N6: 1.306
N6:N7: 1.337
C1-C8: 1.505
C8-C9: 1.548
C9-C10: 1.524
C10-N11: 1.457
N11-C12: 1.458
C12-C13: 1.521
C13-C14: 1.535
C14-C15: 1.536
C15-S16: 1.808
S16-C17: 1.796
C17-S18: 1.806
N7:C3: 1.351
C14-C8: 1.547
S18-C8: 1.833

angle: value (degrees)
N2-C1-C8: 123.8
C1-N2-C3: 117.9
N2-C3-C4: 137.6
N2-C3-N7: 119.1
C4-C3-N7: 103.3
C3-C4-N5: 108.5
C4-N5-N6: 109.2
N5-N6-N7: 106.9
N6-N7-C3: 112.0
C1-C8-C9: 103.1
C1-C8-C14: 114.1
C1-C8-S18: 106.1
C9-C8-C14: 114.6
C9-C8-S18: 105.1

**Clc1ccc2nc(Cl)[nH]c2c1**

bond: length (Å)
Cl1-C2: 1.733
C2:C3: 1.402
C3:C4: 1.385
C4:C5: 1.393
C5:N6: 1.391
N6:C7: 1.295
C7-Cl8: 1.701
C7:N9: 1.367
N9:C10: 1.380
C10:C11: 1.390
C11:C2: 1.385
C10:C5: 1.404

angle: value (degrees)
Cl1-C2-C3: 118.5
Cl1-C2-C11: 118.6
C3-C2-C11: 122.9
C2-C3-C4: 120.5
C3-C4-C5: 118.0
C4-C5-N6: 129.4
C4-C5-C10: 120.0
N6-C5-C10: 110.6
C5-N6-C7: 103.7
N6-C7-Cl8: 125.5
N6-C7-N9: 115.0
Cl8-C7-N9: 119.6
C7-N9-C10: 106.0
N9-C10-C11: 132.3